# Calculated conformers of CC(=O)[C@@]1(O)Cc2ocnc2[C@@H](SC[C@@H]2NCC[C@]2(C)O)C1 (gas phase, atoms numbered as in the SMILES, hydrogens last, machine-learned potential, ±0.4 kJ/mol)

conformer: shape | relative energy (kJ/mol)
1: C1-C2-C4-O5 168°; C2-C4-O5-H26 11°; C11-C12-S13-C14 -120°; C12-S13-C14-C15 87°; S13-C14-C15-N16 -63°; hydrogen bond O5-H···O3 1.96 Å; hydrogen bond N16-H···N10 2.16 Å; hydrogen bond O21-H···N16 2.27 Å | 0.00
2: C1-C2-C4-O5 -175°; C2-C4-O5-H26 -4°; C11-C12-S13-C14 -119°; C12-S13-C14-C15 88°; S13-C14-C15-N16 -65°; hydrogen bond O5-H···O3 1.93 Å; hydrogen bond N16-H···N10 2.14 Å; hydrogen bond O21-H···N16 2.27 Å | 0.47
3: C1-C2-C4-O5 -176°; C2-C4-O5-H26 -2°; C11-C12-S13-C14 -66°; C12-S13-C14-C15 -55°; S13-C14-C15-N16 -59°; hydrogen bond O5-H···O3 1.93 Å; hydrogen bond O21-H···N16 2.28 Å | 1.84
4: C1-C2-C4-O5 170°; C2-C4-O5-H26 9°; C11-C12-S13-C14 -174°; C12-S13-C14-C15 156°; S13-C14-C15-N16 -70°; hydrogen bond O5-H···O3 1.95 Å | 10.84
5: C1-C2-C4-O5 52°; C2-C4-O5-H26 73°; C11-C12-S13-C14 54°; C12-S13-C14-C15 -154°; S13-C14-C15-N16 -172°; hydrogen bond O21-H···N10 2.07 Å | 14.31